Conformers, calculated (gas phase, atoms numbered as in the SMILES, hydrogens last, ±0.4 kJ/mol)

**CC(C)[C@H]1CC(=O)N(C)C1**

conformer,shape,relative energy (kJ/mol)
1,C1-C2-C4-C5 -177°,0.0
2,C1-C2-C4-C5 -62°,4.0
3,C1-C2-C4-C5 69°,4.1
4,C1-C2-C4-C5 -57°,6.6
5,C1-C2-C4-C5 -60°,7.1

**CC#CCC(C)=O**

conformer,shape,relative energy (kJ/mol)
1,C3-C4-C5-C6 -38°,0.0
2,C3-C4-C5-C6 180°,5.0

**CSC(C)(C)CN**

conformer,shape,relative energy (kJ/mol)
1,C1-S2-C3-C4 -61°; S2-C3-C6-N7 56°; C3-C6-N7-H19 69°,0.0
2,C1-S2-C3-C4 72°; S2-C3-C6-N7 67°; C3-C6-N7-H19 64°,4.1
3,C1-S2-C3-C4 50°; S2-C3-C6-N7 -68°; C3-C6-N7-H19 -178°,5.0
4,C1-S2-C3-C4 70°; S2-C3-C6-N7 -175°; C3-C6-N7-H19 -162°,6.7
5,C1-S2-C3-C4 66°; S2-C3-C6-N7 -179°; C3-C6-N7-H19 61°,7.6